Isomers, calculated (isolated molecules, 298.15 K)

C12H14N2O3 (±3 kJ/mol):

| isomer | ΔH relative to the lowest isomer listed (kJ/mol) |
| --- | --- |
| CCOCC(=O)Nc1cc(OC)ccc1C#N | 0 |
| CC(=O)NCC[C@@H](O)c1occ2cnccc12 | 4 |
| CC(=O)N(C(C)=O)c1cccc(/C=N/O)c1C | 42 |
| Oc1cc(OCC[C@@H](O)c2ccccc2)[nH]n1 | 52 |
| O=C(Nc1ccc(O)c(/C=N/O)c1)C1CCC1 | 114 |
| O=C(N[C@@H]1CCC[C@@H]1[N+](=O)[O-])c1ccccc1 | 147 |

C5H6N2S (±1.5 kJ/mol):

| isomer | ΔH relative to the lowest isomer listed (kJ/mol) |
| --- | --- |
| c1nc2c(s1)NCC2 | 0 |
| c1nsc2c1NCC2 | 5 |
| c1[nH]nc2c1CCS2 | 6 |
| c1n[nH]c2c1CCS2 | 13 |
| C=Cc1snnc1C | 58 |
| C#CN1CS[C@@H]2N[C@@H]21 | 273 |

C14H15ClN6O3 (±1.4 kJ/mol):

| isomer | ΔH relative to the lowest isomer listed (kJ/mol) |
| --- | --- |
| CNc1ccc(CCO)c(C(=O)Nc2nc(Cl)ncc2/C=N\O)n1 | 0 |
| CNc1ccc(CCO)c(C(=O)Nc2nc(Cl)ncc2/C=N/O)n1 | 8 |